Tautomeric equilibria, calculated (gas phase, 298.15 K, ±1.4 to 4 kJ/mol):

{"tautomer_a": "CNc1nccn1C(=O)Oc1nc(NN)cn1C=NO", "tautomer_b": "CN=c1[nH]ccn1C(=O)Oc1nc(NN)cn1C=NO", "delta_h_a_to_b_kj_per_mol": 54, "delta_g_a_to_b_kj_per_mol": 55}
{"tautomer_a": "CNc1nccn1C(=O)Oc1nc(NN)cn1C=NO", "tautomer_b": "CN=c1[nH]ccn1C(=O)Oc1nc(NN)cn1CN=O", "delta_h_a_to_b_kj_per_mol": 135, "delta_g_a_to_b_kj_per_mol": 131}
{"tautomer_a": "CNc1nccn1C(=O)Oc1nc(NN)cn1C=NO", "tautomer_b": "CNc1nccn1C(=O)Oc1nc(NN)cn1CN=O", "delta_h_a_to_b_kj_per_mol": 75, "delta_g_a_to_b_kj_per_mol": 73}
{"tautomer_a": "CNc1nccnc1C(=O)O", "tautomer_b": "CN=c1[nH]ccnc1C(=O)O", "delta_h_a_to_b_kj_per_mol": 93, "delta_g_a_to_b_kj_per_mol": 93}
{"tautomer_a": "CNc1nccnc1C(=O)O", "tautomer_b": "CN=C1N=CC=NC1C(=O)O", "delta_h_a_to_b_kj_per_mol": 160, "delta_g_a_to_b_kj_per_mol": 156}
{"tautomer_a": "CNc1ncco1", "tautomer_b": "CN=c1[nH]cco1", "delta_h_a_to_b_kj_per_mol": 46, "delta_g_a_to_b_kj_per_mol": 41}